Computed bonds broken and formed (isolated molecules, 298.15 K, bond dissociation enthalpies in kcal/mol, ±0.4 kcal/mol)

CCSCO + S → CCS + OCS
Broken: C-S in CCSCO 73.9, S-H in S 90.9
Formed: C-S in CCS 74.3, S-H in OCS 87.3
ΔH = 164.8 - 161.6 = 3.2 kcal/mol